# Tautomers (calculated, gas phase, 298.15 K, from a machine-learned potential, ±1.5 kJ/mol)

tautomer A: tautomer B; ΔH (A to B) (kJ/mol); ΔG (A to B) (kJ/mol)
CC(=O)ON=CCN: C=C(O)ON=CCN; 95; 99